Computed positions (nm), relaxed molecules. Atoms in the order of the SMILES, hydrogens last

## CC(=O)C/C=C(\B(O)O)C1CC1

atom	x (nm)	y (nm)	z (nm)
C1	0.1582	-0.0170	-0.3064
C2	0.0615	-0.0884	-0.2169
O3	0.0865	-0.1976	-0.1696
C4	-0.0678	-0.0171	-0.1824
C5	-0.0482	0.0591	-0.0535
C6	-0.0717	0.0104	0.0693
B7	-0.1312	-0.1332	0.0979
O8	-0.2195	-0.1417	0.2019
O9	-0.1015	-0.2463	0.0295
C10	-0.0466	0.0932	0.1908
C11	0.0861	0.0820	0.2615
C12	0.0475	0.2098	0.1921
H13	0.1767	0.0832	-0.2675
H14	0.2513	-0.0723	-0.3138
H15	0.1138	-0.0052	-0.4053
H16	-0.1460	-0.0920	-0.1720
H17	-0.0949	0.0517	-0.2624
H18	-0.0108	0.1604	-0.0642
H19	-0.2488	-0.2323	0.2143
H20	-0.0328	-0.2372	-0.0386
H21	-0.1318	0.1001	0.2570
H22	0.0865	0.0799	0.3694
H23	0.1617	0.0213	0.2139
H24	0.1007	0.2345	0.1014
H25	0.0212	0.2947	0.2533

Double bonds: C2=O3, C5=C6

Angles: C1–C2–O3 122°, C1–C2–C4 118°, O3–C2–C4 121°, C2–C4–C5 109°, C4–C5–C6 125°, C5–C6–B7 124°, C5–C6–C10 121°, B7–C6–C10 115°, C6–B7–O8 116°, C6–B7–O9 126°, O8–B7–O9 118°, C6–C10–C11 119°, C6–C10–C12 123°, C11–C10–C12 60°, C10–C11–C12 60°, C10–C12–C11 60°

C5=C6 E: C4 and C10 on opposite sides

## COc1ccc(/C=C\OCc2ccco2)cc1

atom	x (nm)	y (nm)	z (nm)
C1	0.3780	0.1591	-0.3659
O2	0.3374	0.2508	-0.2663
C3	0.2589	0.2019	-0.1665
C4	0.2193	0.2941	-0.0695
C5	0.1401	0.2533	0.0361
C6	0.0972	0.1203	0.0492
C7	0.0138	0.0856	0.1640
C8	-0.0429	-0.0316	0.1956
O9	-0.0278	-0.1450	0.1218
C10	-0.1115	-0.2530	0.1628
C11	-0.2550	-0.2288	0.1348
C12	-0.3617	-0.2031	0.2147
C13	-0.4740	-0.1852	0.1277
C14	-0.4261	-0.2013	0.0020
O15	-0.2930	-0.2283	0.0041
C16	0.1377	0.0296	-0.0490
C17	0.2176	0.0695	-0.1559
H18	0.2920	0.1180	-0.4192
H19	0.4398	0.2155	-0.4351
H20	0.4365	0.0776	-0.3232
H21	0.2519	0.3967	-0.0789
H22	0.1102	0.3259	0.1107
H23	-0.0059	0.1654	0.2343
H24	-0.1039	-0.0412	0.2845
H25	-0.0991	-0.2718	0.2697
H26	-0.0754	-0.3393	0.1073
H27	-0.3604	-0.1977	0.3222
H28	-0.5755	-0.1632	0.1549
H29	-0.4715	-0.1969	-0.0953
H30	0.1067	-0.0734	-0.0423
H31	0.2467	-0.0039	-0.2296

Double bond: C7=C8
Aromatic bonds: C3:C4, C3:C17, C4:C5, C5:C6, C6:C16, C11:C12, C11:O15, C12:C13, C13:C14, C14:O15, C16:C17

Angles: C1–O2–C3 117°, O2–C3–C4 116°, O2–C3–C17 125°, C4–C3–C17 119°, C3–C4–C5 120°, C4–C5–C6 122°, C5–C6–C7 118°, C5–C6–C16 117°, C7–C6–C16 124°, C6–C7–C8 129°, C7–C8–O9 124°, C8–O9–C10 114°, O9–C10–C11 113°, C10–C11–C12 133°, C10–C11–O15 117°, C12–C11–O15 110°, C11–C12–C13 106°, C12–C13–C14 106°, C13–C14–O15 111°, C11–O15–C14 107°, C6–C16–C17 121°, C3–C17–C16 120°

C7=C8 Z: C6 and O9 on the same side

## CP(C)(=O)CCC(=O)O

atom	x (nm)	y (nm)	z (nm)
C1	-0.0074	-0.2209	-0.0092
P2	-0.0578	-0.0526	-0.0465
C3	-0.2366	-0.0508	-0.0323
O4	-0.0074	-0.0055	-0.1784
C5	0.0050	0.0491	0.0891
C6	0.1537	0.0843	0.0697
C7	0.1752	0.2139	-0.0073
O8	0.2325	0.3075	0.0420
O9	0.1270	0.2193	-0.1313
H10	-0.0519	-0.2560	0.0838
H11	0.1011	-0.2252	-0.0012
H12	-0.0386	-0.2854	-0.0912
H13	-0.2684	-0.0794	0.0679
H14	-0.2791	-0.1199	-0.1048
H15	-0.2724	0.0496	-0.0544
H16	-0.0095	-0.0053	0.1826
H17	-0.0553	0.1398	0.0951
H18	0.2061	0.0039	0.0175
H19	0.2016	0.0984	0.1661
H20	0.0821	0.1354	-0.1574

Double bonds: P2=O4, C7=O8

Angles: C1–P2–C3 106°, C1–P2–O4 113°, C1–P2–C5 106°, C3–P2–O4 114°, C3–P2–C5 106°, O4–P2–C5 112°, P2–C5–C6 112°, C5–C6–C7 113°, C6–C7–O8 121°, C6–C7–O9 117°, O8–C7–O9 121°